Reaction enthalpies from bond strengths (calculated, isolated molecules, 298.15 K, bond dissociation enthalpies in kJ/mol, ±2 kJ/mol):

N#CCNC(=O)CC=O + ammonia, N -> NCNC(=O)CC=O + hydrogen cyanide, C#N
Broken: C-C in N#CCNC(=O)CC=O 458.8, N-H in ammonia, N 448.6
Formed: C-N in NCNC(=O)CC=O 345.4, C-H in hydrogen cyanide, C#N 528.3
ΔH = 907.4 - 873.7 = 33.7 kJ/mol